## Computed bond lengths and angles (gas phase, atoms numbered as in the SMILES, hydrogens last)

### ON[C@@]1(F)[C@@H]2CCN[C@@H]21

bond	length (Å)
O1-N2	1.436
N2-C3	1.405
C3-F4	1.377
C3-C5	1.496
C5-C6	1.514
C6-C7	1.533
C7-N8	1.474
N8-C9	1.437
C9-C3	1.496
C9-C5	1.518
O1-H10	0.960
N2-H11	1.014
C5-H12	1.079
C6-H13	1.089
C6-H14	1.089
C7-H15	1.089
C7-H16	1.089
N8-H17	1.011
C9-H18	1.080

angle	value (degrees)
O1-N2-C3	109.4
N2-C3-F4	114.6
N2-C3-C5	116.1
N2-C3-C9	118.1
F4-C3-C5	118.4
F4-C3-C9	118.4
C5-C3-C9	61.0
C3-C5-C6	118.1
C3-C5-C9	59.5
C6-C5-C9	106.2
C5-C6-C7	105.1
C6-C7-N8	104.8
C7-N8-C9	108.8
N8-C9-C3	120.0

### ON[C@]1(F)[C@@H]2CCN[C@@H]21

bond	length (Å)
O1-N2	1.438
N2-C3	1.400
C3-F4	1.381
C3-C5	1.498
C5-C6	1.514
C6-C7	1.535
C7-N8	1.473
N8-C9	1.436
C9-C3	1.496
C9-C5	1.513
O1-H10	0.960
N2-H11	1.014
C5-H12	1.079
C6-H13	1.089
C6-H14	1.089
C7-H15	1.090
C7-H16	1.089
N8-H17	1.010
C9-H18	1.080

angle	value (degrees)
O1-N2-C3	109.3
N2-C3-F4	114.5
N2-C3-C5	121.1
N2-C3-C9	123.0
F4-C3-C5	113.2
F4-C3-C9	113.7
C5-C3-C9	60.7
C3-C5-C6	119.4
C3-C5-C9	59.6
C6-C5-C9	106.5
C5-C6-C7	105.1
C6-C7-N8	105.1
C7-N8-C9	109.1
N8-C9-C3	121.1

### Cc1ccc2c(c1)S[C@@H](F)O[C@H]2F

bond	length (Å)
C1-C2	1.502
C2:C3	1.398
C3:C4	1.384
C4:C5	1.396
C5:C6	1.391
C6:C7	1.397
C6-S8	1.758
S8-C9	1.799
C9-F10	1.368
C9-O11	1.382
O11-C12	1.391
C12-F13	1.381
C7:C2	1.388
C12-C5	1.502
C1-H14	1.088
C1-H15	1.088
C1-H16	1.090
C3-H17	1.082
C4-H18	1.082
C7-H19	1.083
C9-H20	1.086
C12-H21	1.088

angle	value (degrees)
C1-C2-C3	120.8
C1-C2-C7	120.7
C3-C2-C7	118.5
C2-C3-C4	120.5
C3-C4-C5	121.1
C4-C5-C6	118.7
C4-C5-C12	117.2
C6-C5-C12	124.1
C5-C6-C7	120.1
C5-C6-S8	122.2
C7-C6-S8	117.7
C6-C7-C2	121.1
C6-S8-C9	97.3
S8-C9-F10	110.4

### O=C(Nc1ccccc1)c1ncnc(Cl)c1Oc1ccccc1O

bond	length (Å)
O1=C2	1.221
C2-N3	1.349
N3-C4	1.406
C4:C5	1.394
C5:C6	1.391
C6:C7	1.389
C7:C8	1.391
C8:C9	1.386
C2-C10	1.513
C10:N11	1.341
N11:C12	1.324
C12:N13	1.334
N13:C14	1.317
C14-Cl15	1.713
C14:C16	1.404
C16-O17	1.353
O17-C18	1.395
C18:C19	1.385
C19:C20	1.391
C20:C21	1.390
C21:C22	1.390
C22:C23	1.390
C23-O24	1.351
C9:C4	1.396
C16:C10	1.392
C23:C18	1.396
N3-H25	1.010
C5-H26	1.076
C6-H27	1.081
C7-H28	1.080
C8-H29	1.080
C9-H30	1.083
C12-H31	1.081
C19-H32	1.081
C20-H33	1.080
C21-H34	1.080
C22-H35	1.080
O24-H36	0.968

angle	value (degrees)
O1-C2-N3	125.7
O1-C2-C10	122.2
N3-C2-C10	112.1
C2-N3-C4	128.4
N3-C4-C5	123.3
N3-C4-C9	116.7
C5-C4-C9	120.1
C4-C5-C6	119.0
C5-C6-C7	121.2
C6-C7-C8	119.4
C7-C8-C9	120.1
C8-C9-C4	120.2
C2-C10-N11	116.5
C2-C10-C16	122.3

### CC(=O)NCOC(=O)COC(F)(F)F

bond	length (Å)
C1-C2	1.506
C2=O3	1.213
C2-N4	1.374
N4-C5	1.416
C5-O6	1.450
O6-C7	1.337
C7=O8	1.201
C7-C9	1.515
C9-O10	1.417
O10-C11	1.342
C11-F12	1.336
C11-F13	1.316
C11-F14	1.339
C1-H15	1.085
C1-H16	1.089
C1-H17	1.087
N4-H18	1.004
C5-H19	1.082
C5-H20	1.085
C9-H21	1.089
C9-H22	1.087

angle	value (degrees)
C1-C2-O3	122.9
C1-C2-N4	115.0
O3-C2-N4	122.1
C2-N4-C5	121.1
N4-C5-O6	112.6
C5-O6-C7	114.0
O6-C7-O8	125.2
O6-C7-C9	109.2
O8-C7-C9	125.6
C7-C9-O10	111.5
C9-O10-C11	114.9
O10-C11-F12	112.7
O10-C11-F13	108.3
O10-C11-F14	112.0